**Proton affinities (computed, gas phase, 298.15 K, ±0.5 kcal/mol)**

C=Cc1nccs1:

| ion formed | atom | proton affinity (kcal/mol) |
| --- | --- | --- |
| C=Cc1[nH+]ccs1 | N | 220.0 |

CC(=O)Nc1csc(-c2ccccc2)n1:

| ion formed | atom | proton affinity (kcal/mol) |
| --- | --- | --- |
| CC(=O)Nc1csc(-c2ccccc2)[nH+]1 | N | 227.2 |
| CC(=[OH+])Nc1csc(-c2ccccc2)n1 | O | 211.6 |